Conformers, computed (isolated molecules, atoms numbered as in the SMILES, hydrogens last, machine-learned potential, ±0.1 kcal/mol)

**COC(=O)c1nonc1[C@H](O)[C@@H]1CCCN1**

conformer: shape | ΔE (kcal/mol)
- 1: C1-O2-C3-O4 1°; O2-C3-C5-N6 -33°; N8-C9-C10-O11 -133°; C9-C10-O11-H21 -46°; C9-C10-C12-C13 176°; hydrogen bond O11-H···O4 1.85 Å | 0.00
- 2: C1-O2-C3-O4 0°; O2-C3-C5-N6 -33°; N8-C9-C10-O11 -132°; C9-C10-O11-H21 -48°; C9-C10-C12-C13 169°; hydrogen bond O11-H···O4 1.85 Å | 0.48
- 3: C1-O2-C3-O4 1°; O2-C3-C5-N6 -2°; N8-C9-C10-O11 23°; C9-C10-O11-H21 -77°; C9-C10-C12-C13 -173°; hydrogen bond O11-H···N16 2.18 Å | 1.43
- 4: C1-O2-C3-O4 -1°; O2-C3-C5-N6 -9°; N8-C9-C10-O11 -129°; C9-C10-O11-H21 -61°; C9-C10-C12-C13 -71°; hydrogen bond O11-H···O4 1.91 Å; hydrogen bond N16-H···O11 2.30 Å | 2.20
- 5: C1-O2-C3-O4 0°; O2-C3-C5-N6 34°; N8-C9-C10-O11 26°; C9-C10-O11-H21 -35°; C9-C10-C12-C13 60° | 2.40

**CC(=O)CC(=O)CC(=O)OO**

- 1: C1-C2-C4-C5 -161°; C2-C4-C5-O6 -131°; C4-C5-C7-C8 43°; C5-C7-C8-O9 -46°; C7-C8-O10-O11 178°; hydrogen bond O11-H···O9 1.85 Å | 0.00
- 2: C1-C2-C4-C5 173°; C2-C4-C5-O6 -115°; C4-C5-C7-C8 55°; C5-C7-C8-O9 -51°; C7-C8-O10-O11 178°; hydrogen bond O11-H···O9 1.84 Å | 0.54
- 3: C1-C2-C4-C5 172°; C2-C4-C5-O6 131°; C4-C5-C7-C8 -19°; C5-C7-C8-O9 -29°; C7-C8-O10-O11 177°; hydrogen bond O11-H···O9 1.85 Å | 0.58
- 4: C1-C2-C4-C5 110°; C2-C4-C5-O6 -100°; C4-C5-C7-C8 75°; C5-C7-C8-O9 -46°; C7-C8-O10-O11 179°; hydrogen bond O11-H···O9 1.85 Å | 1.01
- 5: C1-C2-C4-C5 108°; C2-C4-C5-O6 -141°; C4-C5-C7-C8 -88°; C5-C7-C8-O9 11°; C7-C8-O10-O11 -180°; hydrogen bond O11-H···O9 1.86 Å | 1.30

**C=CS(=O)(=O)CCc1ccco1**

- 1: C1-C2-S3-O4 134°; C2-S3-C6-C7 -77°; S3-C6-C7-C8 66°; C6-C7-C8-C9 -121° | 0.00
- 2: C1-C2-S3-O4 2°; C2-S3-C6-C7 71°; S3-C6-C7-C8 -178°; C6-C7-C8-C9 -114° | 1.05
- 3: C1-C2-S3-O4 -133°; C2-S3-C6-C7 178°; S3-C6-C7-C8 -180°; C6-C7-C8-C9 -116° | 1.27

**Nc1cnc(C(=O)c2nc(/C=N/O)ncc2Cl)nc1[N+](=O)[O-]**

- 1: H23-N1-C2-C3 -3°; N4-C5-C6-O7 -17°; C5-C6-C8-N9 -65°; N9-C10-C11-N12 0°; C11-N12-O13-H27 180°; hydrogen bond N1-H···O21 1.96 Å | 0.00
- 2: H23-N1-C2-C3 -1°; N4-C5-C6-O7 13°; C5-C6-C8-N9 74°; N9-C10-C11-N12 0°; C11-N12-O13-H27 -180°; hydrogen bond N1-H···O22 1.97 Å | 0.05
- 3: H23-N1-C2-C3 -179°; N4-C5-C6-O7 -10°; C5-C6-C8-N9 -80°; N9-C10-C11-N12 -1°; C11-N12-O13-H27 179°; hydrogen bond N1-H···O21 1.97 Å | 0.07
- 4: H23-N1-C2-C3 7°; N4-C5-C6-O7 4°; C5-C6-C8-N9 93°; N9-C10-C11-N12 0°; C11-N12-O13-H27 -180°; hydrogen bond N1-H···O21 1.97 Å | 0.08
- 5: H23-N1-C2-C3 -177°; N4-C5-C6-O7 0°; C5-C6-C8-N9 -103°; N9-C10-C11-N12 -179°; C11-N12-O13-H27 -180°; hydrogen bond N1-H···O22 1.97 Å | 0.13

**C#C/C=C/[C@H]1CCC[C@](NN)(C(N)=O)N1**

- 1: C3-C4-C5-C6 123°; C8-C9-N10-N11 -177°; C9-N10-N11-H27 -151°; C8-C9-C12-N13 -92°; C9-C12-N13-H29 -8°; C4 on C5 axial; N10 on C9 axial; C12 on C9 equatorial | 0.00
- 2: C3-C4-C5-C6 124°; C8-C9-N10-N11 -177°; C9-N10-N11-H27 -81°; C8-C9-C12-N13 -93°; C9-C12-N13-H29 -1°; C4 on C5 axial; N10 on C9 axial; C12 on C9 equatorial | 2.88
- 3: C3-C4-C5-C6 -133°; C8-C9-N10-N11 62°; C9-N10-N11-H27 -93°; C8-C9-C12-N13 -144°; C9-C12-N13-H29 -168°; C4 on C5 equatorial; N10 on C9 equatorial; C12 on C9 axial | 4.13
- 4: C3-C4-C5-C6 5°; C8-C9-N10-N11 -47°; C9-N10-N11-H27 -155°; C8-C9-C12-N13 56°; C9-C12-N13-H29 169°; C4 on C5 equatorial; N10 on C9 equatorial; C12 on C9 axial | 5.41
- 5: C3-C4-C5-C6 -110°; C8-C9-N10-N11 -44°; C9-N10-N11-H27 87°; C8-C9-C12-N13 66°; C9-C12-N13-H29 172° | 8.01

**C#C/C=C/[C@H]1CCC[C@@](NN)(C(N)=O)N1**

- 1: C3-C4-C5-C6 119°; C8-C9-N10-N11 173°; C9-N10-N11-H27 80°; C8-C9-C12-N13 92°; C9-C12-N13-H29 -174°; C4 on C5 equatorial; N10 on C9 axial; C12 on C9 equatorial | 0.00
- 2: C3-C4-C5-C6 -130°; C8-C9-N10-N11 -169°; C9-N10-N11-H27 -87°; C8-C9-C12-N13 -83°; C9-C12-N13-H29 178°; hydrogen bond N11-H···N15 2.24 Å; hydrogen bond N15-H···O14 2.11 Å | 1.65
- 3: C3-C4-C5-C6 4°; C8-C9-N10-N11 173°; C9-N10-N11-H27 80°; C8-C9-C12-N13 93°; C9-C12-N13-H29 0°; C4 on C5 equatorial; N10 on C9 axial; C12 on C9 equatorial | 1.78
- 4: C3-C4-C5-C6 8°; C8-C9-N10-N11 -169°; C9-N10-N11-H27 -87°; C8-C9-C12-N13 -83°; C9-C12-N13-H29 178°; hydrogen bond N11-H···N15 2.23 Å; hydrogen bond N15-H···O14 2.12 Å | 2.32
- 5: C3-C4-C5-C6 2°; C8-C9-N10-N11 177°; C9-N10-N11-H27 147°; C8-C9-C12-N13 -115°; C9-C12-N13-H29 -30°; C4 on C5 equatorial; N10 on C9 axial; C12 on C9 equatorial; hydrogen bond N11-H···N15 2.23 Å | 3.25